# Conformers of N[C@@H](Cl)C(=O)NCCO, computed (isolated molecules, atoms numbered as in the SMILES, hydrogens last, machine-learned potential, ±0.1 kcal/mol)

conformer: shape | energy above the lowest (kcal/mol)
1: H10-N1-C2-Cl3 54°; N1-C2-C4-O5 -22°; C2-C4-N6-C7 161°; C4-N6-C7-C8 -70°; N6-C7-C8-O9 -56° | 0.00
2: H10-N1-C2-Cl3 -76°; N1-C2-C4-O5 -26°; C2-C4-N6-C7 168°; C4-N6-C7-C8 -93°; N6-C7-C8-O9 -62° | 0.50
3: H10-N1-C2-Cl3 -77°; N1-C2-C4-O5 -23°; C2-C4-N6-C7 172°; C4-N6-C7-C8 -77°; N6-C7-C8-O9 179° | 2.23
4: H10-N1-C2-Cl3 64°; N1-C2-C4-O5 91°; C2-C4-N6-C7 175°; C4-N6-C7-C8 64°; N6-C7-C8-O9 -86°; hydrogen bond O9-H···O5 1.89 Å | 2.26
5: H10-N1-C2-Cl3 68°; N1-C2-C4-O5 -172°; C2-C4-N6-C7 173°; C4-N6-C7-C8 -86°; N6-C7-C8-O9 -64° | 2.90